Reaction thermochemistry, calculated (isolated molecules, 298.15 K, ±0.6 kcal/mol)

{"reaction": "O=C1CC(F)CN1C1CC1 + hydrogen, [H][H] ⇌ CC(C)N1CC(F)CC1=O", "delta_h_kcal_per_mol": -39.8}
{"reaction": "O=C1CC(F)CN1C1CC1 + chlorine, ClCl ⇌ O=C1CC(F)C(Cl)N1C1CC1 + hydrogen chloride, Cl", "delta_h_kcal_per_mol": -32.7}